**Enthalpies of homolysis of COC(=O)COC(=O)C(O)OC(C)=O (computed, gas phase, 298.15 K, some bonds left out, ±2 kJ/mol)**

| bond | radicals formed | enthalpy of homolysis (kJ/mol) |
| --- | --- | --- |
| O-H | COC(=O)COC(=O)C([O])OC(C)=O + [H] | 453.9 |
| C-O | COC(=O)C[O] + CC(=O)OC(O)[C]=O | 425.3 |
| C-O | C[O] + CC(=O)OC(O)C(=O)OC[C]=O | 420.6 |
| C-H | [CH2]OC(=O)COC(=O)C(O)OC(C)=O + [H] | 418.9 |
| C-H | [CH2]C(=O)OC(O)C(=O)OCC(=O)OC + [H] | 412.8 |
| C-O | COC(=O)COC(=O)C([O])O + C[C]=O | 411.5 |
| C-H | COC(=O)[CH]OC(=O)C(O)OC(C)=O + [H] | 406.0 |
| C-C | COC(=O)COC(=O)C(O)O[C]=O + [CH3] | 393.9 |
| C-O | COC(=O)COC(=O)[CH]OC(C)=O + [OH] | 385.1 |
| C-H | COC(=O)COC(=O)[C](O)OC(C)=O + [H] | 375.7 |
| C-O | [CH3] + CC(=O)OC(O)C(=O)OCC([O])=O | 375.0 |
| C-C | COC(=O)CO[C]=O + CC(=O)O[CH]O | 371.0 |
| C-O | [CH2]C(=O)OC + CC(=O)OC(O)C([O])=O | 351.9 |
| C-O | COC(=O)COC(=O)[CH]O + CC([O])=O | 317.1 |